## Bonds broken and formed (computed, gas phase, 298.15 K, bond dissociation enthalpies in kcal/mol, ±0.5 kcal/mol)

COC(O)C(O)CCF + ammonia (N) -> COC(N)O + OCCCF: ΔH 8.4 kcal/mol
  broken: C-C in COC(O)C(O)CCF 87.7, N-H in ammonia (N) 107.2
  formed: C-N in COC(N)O 92.4, C-H in OCCCF 94.1